Computed electron affinities of radicals (gas phase, 298.15 K, ±2 kJ/mol)

radical,anion,electron affinity (kJ/mol)
[CH2]S(=O)(=O)OCC=CCN(C)C,[CH2-]S(=O)(=O)OCC=CCN(C)C,230.6